Computed conformers (gas phase, atoms numbered as in the SMILES, hydrogens last, machine-learned potential, ±0.4 kJ/mol):

C[S@](=O)CSCCC#N:

conformer,shape,ΔE (kJ/mol)
1,C1-S2-C4-S5 50°; S2-C4-S5-C6 80°; C4-S5-C6-C7 -91°; S5-C6-C7-C8 -56°,0.00
2,C1-S2-C4-S5 58°; S2-C4-S5-C6 85°; C4-S5-C6-C7 -97°; S5-C6-C7-C8 -176°,1.53
3,C1-S2-C4-S5 179°; S2-C4-S5-C6 -79°; C4-S5-C6-C7 102°; S5-C6-C7-C8 174°,4.93
4,C1-S2-C4-S5 179°; S2-C4-S5-C6 -75°; C4-S5-C6-C7 105°; S5-C6-C7-C8 61°,5.44
5,C1-S2-C4-S5 53°; S2-C4-S5-C6 61°; C4-S5-C6-C7 52°; S5-C6-C7-C8 168°,6.11

SC1=CCC[C@H]1S:

conformer,shape,ΔE (kJ/mol)
1,H8-S1-C2-C3 -145°; C5-C6-S7-H15 67°,0.00
2,H8-S1-C2-C3 -144°; C5-C6-S7-H15 -157°,1.40
3,H8-S1-C2-C3 -9°; C5-C6-S7-H15 161°,4.90
4,H8-S1-C2-C3 5°; C5-C6-S7-H15 67°,5.73
5,H8-S1-C2-C3 2°; C5-C6-S7-H15 -71°,7.58

CC/C=N\CC(C)=O:

conformer,shape,ΔE (kJ/mol)
1,C1-C2-C3-N4 125°; C3-N4-C5-C6 -76°; N4-C5-C6-C7 -158°,0.00
2,C1-C2-C3-N4 -177°; C3-N4-C5-C6 -173°; N4-C5-C6-C7 -23°,0.68
3,C1-C2-C3-N4 -102°; C3-N4-C5-C6 162°; N4-C5-C6-C7 26°,2.03
4,C1-C2-C3-N4 115°; C3-N4-C5-C6 -84°; N4-C5-C6-C7 -69°,2.33

c1ccc(Oc2ccnc(C3CC3)n2)cc1:

conformer,shape,ΔE (kJ/mol)
1,C3-C4-O5-C6 110°; C4-O5-C6-C7 178°; N9-C10-C11-C12 -144°,0.00
2,C3-C4-O5-C6 -116°; C4-O5-C6-C7 -176°; N9-C10-C11-C12 -36°,2.16
3,C3-C4-O5-C6 98°; C4-O5-C6-C7 -5°; N9-C10-C11-C12 -146°,6.99
4,C3-C4-O5-C6 -104°; C4-O5-C6-C7 6°; N9-C10-C11-C12 -147°,7.06

CC(=O)N[P@H]CCl:

conformer,shape,ΔE (kJ/mol)
1,C1-C2-N4-P5 -175°; C2-N4-P5-C6 56°; N4-P5-C6-Cl7 73°,0.00
2,C1-C2-N4-P5 175°; C2-N4-P5-C6 60°; N4-P5-C6-Cl7 -168°,2.97
3,C1-C2-N4-P5 176°; C2-N4-P5-C6 -81°; N4-P5-C6-Cl7 -46°,5.84
4,C1-C2-N4-P5 -2°; C2-N4-P5-C6 -130°; N4-P5-C6-Cl7 -49°,6.02
5,C1-C2-N4-P5 -3°; C2-N4-P5-C6 -114°; N4-P5-C6-Cl7 77°,11.67

COC[C@H](NCC(C)=O)C(=O)O:

conformer,shape,ΔE (kJ/mol)
1,C1-O2-C3-C4 -179°; O2-C3-C4-N5 -172°; C3-C4-N5-C6 126°; C4-N5-C6-C7 -72°; N5-C6-C7-C8 -168°; hydrogen bond N5-H···O11 2.16 Å; hydrogen bond O12-H···O2 1.76 Å,0.00
2,C1-O2-C3-C4 178°; O2-C3-C4-N5 -66°; C3-C4-N5-C6 93°; C4-N5-C6-C7 66°; N5-C6-C7-C8 -173°; hydrogen bond N5-H···O11 2.18 Å,2.18
3,C1-O2-C3-C4 -177°; O2-C3-C4-N5 67°; C3-C4-N5-C6 154°; C4-N5-C6-C7 55°; N5-C6-C7-C8 90°,4.23
4,C1-O2-C3-C4 -113°; O2-C3-C4-N5 63°; C3-C4-N5-C6 171°; C4-N5-C6-C7 160°; N5-C6-C7-C8 167°,6.03